## Enthalpies of homolysis, computed (isolated molecules, 298.15 K, some bonds left out, machine-learned potential, ±0.5 kcal/mol)

### CNc1csc(Cl)c1

bond: radicals formed, enthalpy of homolysis (kcal/mol)
- C-N: [CH3] + [NH]c1csc(Cl)c1, 70.3
- C-N: C[NH] + Clc1c[c]cs1, 101.9
- C-Cl: CNc1c[c]sc1 + [Cl], 97.9
- C-H: [CH2]Nc1csc(Cl)c1 + [H], 92.2
- N-H: C[N]c1csc(Cl)c1 + [H], 86.1
- C-H: CNc1[c]sc(Cl)c1 + [H], 113.7
- C-H: CNc1[c]c(Cl)sc1 + [H], 117.1

### CNc1csc(NN)c1

- C-N: [CH3] + [NH]c1csc(NN)c1, 68.0
- C-N: C[NH] + NNc1c[c]cs1, 101.7
- C-N: CNc1c[c]sc1 + [NH]N, 85.7
- N-N: CNc1csc([NH])c1 + [NH2], 44.2
- C-H: [CH2]Nc1csc(NN)c1 + [H], 92.1
- N-H: C[N]c1csc(NN)c1 + [H], 84.5
- C-H: CNc1[c]sc(NN)c1 + [H], 110.5
- N-H: CNc1csc([N]N)c1 + [H], 70.0
- N-H: CNc1csc(N[NH])c1 + [H], 81.0
- C-H: CNc1[c]c(NN)sc1 + [H], 116.0

### CNc1cscc1C

- C-N: [CH3] + Cc1cscc1[NH], 69.3
- C-N: C[NH] + Cc1[c]csc1, 102.1
- C-C: CNc1[c]csc1 + [CH3], 106.8
- C-H: [CH2]Nc1cscc1C + [H], 92.0
- N-H: C[N]c1cscc1C + [H], 85.2
- C-H: CNc1[c]scc1C + [H], 118.3
- C-H: CNc1cs[c]c1C + [H], 117.4
- C-H: [CH2]c1cscc1NC + [H], 89.6

### CNc1csnn1

- C-N: [CH3] + [NH]c1csnn1, 73.3
- C-N: C[NH] + [c]1csnn1, 106.0
- C-H: [CH2]Nc1csnn1 + [H], 92.1
- N-H: C[N]c1csnn1 + [H], 89.4
- C-H: CNc1[c]snn1 + [H], 112.1

### CNc1nc(N)n[nH]1

- C-N: [CH3] + [NH]c1nc(N)n[nH]1, 67.5
- C-N: C[NH] + Nc1n[c][nH]n1, 109.1
- C-N: CNc1n[c]n[nH]1 + [NH2], 113.2
- C-H: [CH2]Nc1nc(N)n[nH]1 + [H], 92.7
- N-H: CNc1nc([NH])n[nH]1 + [H], 92.7
- N-H: CNC1=NC(N)=N[N]1 + [H], 80.7

### CNc1ncc[nH]1

- C-N: [CH3] + [NH]c1ncc[nH]1, 65.0
- C-N: C[NH] + [c]1ncc[nH]1, 106.4
- C-H: [CH2]Nc1ncc[nH]1 + [H], 92.2
- C-H: CNc1n[c]c[nH]1 + [H], 117.6
- C-H: CNc1nc[c][nH]1 + [H], 120.0
- N-H: CNC1=NC=C[N]1 + [H], 78.3

### CNc1ncccn1

- C-N: [CH3] + [NH]c1ncccn1, 85.9
- C-N: C[NH] + [c]1ncccn1, 108.3
- C-H: [CH2]Nc1ncccn1 + [H], 91.9
- N-H: C[N]c1ncccn1 + [H], 101.1
- C-H: CNc1n[c]ccn1 + [H], 106.0
- C-H: CNc1nc[c]cn1 + [H], 115.8

### CNc1ncco1

- C-N: [CH3] + [NH]c1ncco1, 70.5
- C-N: C[NH] + [c]1ncco1, 112.3
- C-H: [CH2]Nc1ncco1 + [H], 93.7
- N-H: C[N]c1ncco1 + [H], 87.0
- C-H: CNc1n[c]co1 + [H], 118.6
- C-H: CNc1nc[c]o1 + [H], 121.7